Electron affinities of radicals (calculated, isolated molecules, 298.15 K, ±1.8 kJ/mol)

radical	anion	electron affinity (kJ/mol)
CP(C)CC(=N)[O]	CP(C)CC(=N)[O-]	272.5
COCC(=N)[O]	COCC(=N)[O-]	289.2